Molecules in contact, calculated (gas phase, best geometry found, against the relaxed molecules far apart, from a machine-learned potential, ±0.1 kcal/mol):

| pair | energy gained on contact (kcal/mol) | closest contact |
| --- | --- | --- |
| C with CC(C)(C)C | 0.9 | H···H 2.59 Å |
| CBr with C1CCCC1 | 2.4 | H···H 2.49 Å |
| C=C(C)C(=O)O with CS | 7.2 | H···S 2.30 Å |
| CN(C)[C@@H]1CN1 with c1cc[nH]c1 | 9.1 | N···H 2.01 Å |